**Bond lengths and angles, calculated (gas phase, atoms numbered as in the SMILES, hydrogens last)**

C#COc1nc(CCO)[nH]c1C=C:

bond: length (Å)
C1#C2: 1.200
C2-O3: 1.310
O3-C4: 1.370
C4:N5: 1.351
N5:C6: 1.324
C6-C7: 1.490
C7-C8: 1.525
C8-O9: 1.408
C6:N10: 1.353
N10:C11: 1.387
C11-C12: 1.440
C12=C13: 1.339
C11:C4: 1.371
C1-H14: 1.060
C7-H15: 1.092
C7-H16: 1.092
C8-H17: 1.088
C8-H18: 1.094
O9-H19: 0.966
N10-H20: 1.004
C12-H21: 1.082
C13-H22: 1.082
C13-H23: 1.078

angle: value (degrees)
C1-C2-O3: 175.6
C2-O3-C4: 116.9
O3-C4-N5: 123.2
O3-C4-C11: 123.7
N5-C4-C11: 113.1
C4-N5-C6: 104.8
N5-C6-C7: 124.7
N5-C6-N10: 110.9
C7-C6-N10: 124.4
C6-C7-C8: 111.4
C7-C8-O9: 112.3
C6-N10-C11: 108.7
N10-C11-C12: 126.0
N10-C11-C4: 102.6

C#COc1nsc(O[C@H](C)OC)c1C(N)=O:

bond: length (Å)
C1#C2: 1.199
C2-O3: 1.315
O3-C4: 1.379
C4:N5: 1.294
N5:S6: 1.654
S6:C7: 1.722
C7-O8: 1.325
O8-C9: 1.467
C9-C10: 1.499
C9-O11: 1.378
O11-C12: 1.417
C7:C13: 1.388
C13-C14: 1.487
C14-N15: 1.353
C14=O16: 1.221
C13:C4: 1.429
C1-H17: 1.060
C9-H18: 1.089
C10-H19: 1.085
C10-H20: 1.087
C10-H21: 1.088
C12-H22: 1.085
C12-H23: 1.093
C12-H24: 1.091
N15-H25: 1.003
N15-H26: 1.002

angle: value (degrees)
C1-C2-O3: 174.6
C2-O3-C4: 117.3
O3-C4-N5: 120.1
O3-C4-C13: 119.5
N5-C4-C13: 120.3
C4-N5-S6: 108.0
N5-S6-C7: 95.2
S6-C7-O8: 117.1
S6-C7-C13: 109.7
O8-C7-C13: 133.1
C7-O8-C9: 120.3
O8-C9-C10: 106.7
O8-C9-O11: 109.0
C10-C9-O11: 109.1

C#CSC(=O)[C@H]1CSC[C@H](P(C)C)C1:

bond: length (Å)
C1#C2: 1.208
C2-S3: 1.679
S3-C4: 1.824
C4=O5: 1.194
C4-C6: 1.522
C6-C7: 1.524
C7-S8: 1.804
S8-C9: 1.807
C9-C10: 1.525
C10-P11: 1.859
P11-C12: 1.838
P11-C13: 1.839
C10-C14: 1.530
C14-C6: 1.532
C1-H15: 1.062
C6-H16: 1.097
C7-H17: 1.087
C7-H18: 1.091
C9-H19: 1.093
C9-H20: 1.089
C10-H21: 1.096
C12-H22: 1.090
C12-H23: 1.091
C12-H24: 1.089
C13-H25: 1.090
C13-H26: 1.091
C13-H27: 1.088
C14-H28: 1.091
C14-H29: 1.094

angle: value (degrees)
C1-C2-S3: 178.3
C2-S3-C4: 99.2
S3-C4-O5: 122.0
S3-C4-C6: 113.3
O5-C4-C6: 124.6
C4-C6-C7: 110.0
C4-C6-C14: 115.0
C7-C6-C14: 112.3
C6-C7-S8: 112.5
C7-S8-C9: 97.5
S8-C9-C10: 112.4
C9-C10-P11: 109.9
C9-C10-C14: 110.8
P11-C10-C14: 109.7